## Conformers, computed (gas phase, atoms numbered as in the SMILES, hydrogens last, ±0.1 kcal/mol)

### C#CCO[C@H]1CC[C@](SC)(S(N)(=O)=O)[C@@H](NO)[C@H]1N

| conformer | shape | relative energy (kcal/mol) |
| --- | --- | --- |
| 1 | C2-C3-O4-C5 -91°; C3-O4-C5-C6 66°; C7-C8-S9-C10 -36°; C7-C8-S11-N12 175°; C8-S11-N12-H31 55°; O4 on C5 equatorial; S9 on C8 axial; S11 on C8 equatorial; N16 on C15 equatorial; N19 on C18 axial; hydrogen bond O17-H···N19 1.87 Å | 0.00 |
| 2 | C2-C3-O4-C5 179°; C3-O4-C5-C6 79°; C7-C8-S9-C10 -38°; C7-C8-S11-N12 163°; C8-S11-N12-H31 -72°; O4 on C5 equatorial; S9 on C8 axial; S11 on C8 equatorial; N16 on C15 equatorial; N19 on C18 axial; hydrogen bond O17-H···N19 2.07 Å | 6.29 |
| 3 | C2-C3-O4-C5 -174°; C3-O4-C5-C6 166°; C7-C8-S9-C10 168°; C7-C8-S11-N12 59°; C8-S11-N12-H31 54°; O4 on C5 equatorial; S9 on C8 axial; S11 on C8 equatorial; N16 on C15 equatorial; N19 on C18 axial; hydrogen bond N16-H···O13 2.09 Å | 6.55 |
| 4 | C2-C3-O4-C5 57°; C3-O4-C5-C6 63°; C7-C8-S9-C10 21°; C7-C8-S11-N12 168°; C8-S11-N12-H31 -95°; O4 on C5 equatorial; S9 on C8 axial; S11 on C8 equatorial; N16 on C15 equatorial; N19 on C18 axial | 8.48 |
| 5 | C2-C3-O4-C5 67°; C3-O4-C5-C6 115°; C7-C8-S9-C10 -72°; C7-C8-S11-N12 -78°; C8-S11-N12-H31 141°; O4 on C5 equatorial; S9 on C8 axial; S11 on C8 equatorial; N16 on C15 equatorial; N19 on C18 axial | 9.14 |

### C#CCO[C@H]1CC[C@](SC)(S(N)(=O)=O)[C@@H](NO)[C@@H]1N

| conformer | shape | relative energy (kcal/mol) |
| --- | --- | --- |
| 1 | C2-C3-O4-C5 175°; C3-O4-C5-C6 77°; C7-C8-S9-C10 -42°; C7-C8-S11-N12 174°; C8-S11-N12-H31 54°; O4 on C5 equatorial; S9 on C8 axial; S11 on C8 equatorial; N16 on C15 equatorial; N19 on C18 equatorial | 0.00 |
| 2 | C2-C3-O4-C5 168°; C3-O4-C5-C6 72°; C7-C8-S9-C10 -39°; C7-C8-S11-N12 174°; C8-S11-N12-H31 50°; O4 on C5 equatorial; S9 on C8 axial; S11 on C8 equatorial; N16 on C15 equatorial; N19 on C18 equatorial; hydrogen bond O17-H···N19 1.90 Å | 0.00 |
| 3 | C2-C3-O4-C5 169°; C3-O4-C5-C6 72°; C7-C8-S9-C10 -40°; C7-C8-S11-N12 -72°; C8-S11-N12-H31 -91°; O4 on C5 equatorial; S9 on C8 axial; S11 on C8 equatorial; N16 on C15 equatorial; N19 on C18 equatorial; hydrogen bond N16-H···N19 2.18 Å; hydrogen bond O17-H···O14 2.04 Å | 2.34 |
| 4 | C2-C3-O4-C5 -66°; C3-O4-C5-C6 105°; C7-C8-S9-C10 171°; C7-C8-S11-N12 56°; C8-S11-N12-H31 -136°; O4 on C5 equatorial; S9 on C8 axial; S11 on C8 equatorial; N16 on C15 equatorial; N19 on C18 equatorial; hydrogen bond N16-H···N19 2.13 Å; hydrogen bond O17-H···O13 2.05 Å | 3.68 |
| 5 | C2-C3-O4-C5 -65°; C3-O4-C5-C6 114°; C7-C8-S9-C10 -70°; C7-C8-S11-N12 -74°; C8-S11-N12-H31 -89°; O4 on C5 equatorial; S9 on C8 axial; S11 on C8 equatorial; N16 on C15 equatorial; N19 on C18 equatorial; hydrogen bond O17-H···O13 1.87 Å | 4.61 |

### C#CCO[C@H]1CCC[C@@H]1B(O)O

| conformer | shape | relative energy (kcal/mol) |
| --- | --- | --- |
| 1 | C2-C3-O4-C5 79°; C3-O4-C5-C6 164°; C8-C9-B10-O11 -101°; C9-B10-O11-H24 178°; C9-B10-O12-H25 5° | 0.00 |
| 2 | C2-C3-O4-C5 83°; C3-O4-C5-C6 166°; C8-C9-B10-O11 -98°; C9-B10-O11-H24 177°; C9-B10-O12-H25 6° | 0.24 |
| 3 | C2-C3-O4-C5 65°; C3-O4-C5-C6 67°; C8-C9-B10-O11 113°; C9-B10-O11-H24 -179°; C9-B10-O12-H25 -180° | 3.08 |
| 4 | C2-C3-O4-C5 180°; C3-O4-C5-C6 78°; C8-C9-B10-O11 75°; C9-B10-O11-H24 -178°; C9-B10-O12-H25 178° | 3.89 |